Geometry (calculated, isolated molecules, Å, at the energy minimum):

13
C3H7NOSi
O -0.033 -2.304 -0.342
H 0.929 2.482 2.184
Si 1.659 1.712 1.159
C 0.673 0.161 0.762
H -2.374 -1.977 -1.330
H -2.391 -0.251 -0.859
N 0.191 -0.010 -0.411
H 2.965 1.307 1.713
C -0.506 -1.233 -0.636
H 1.826 2.502 -0.069
C -1.819 -1.046 -1.335
H -1.627 -0.734 -2.361
H 0.506 -0.609 1.526

Structure: CC(=O)/N=C/[SiH3]

20
C9H9NO
H -0.534 1.021 1.506
C 3.375 1.983 -0.686
C -0.647 -0.483 -0.012
C -2.785 -1.523 1.434
H 4.118 2.262 -1.425
C -2.123 -0.382 1.888
H 0.715 -0.487 -1.722
H -3.617 -1.923 1.996
C -1.059 0.138 1.171
C 2.126 1.506 -1.367
H -2.443 0.097 2.803
H -2.891 -3.028 -0.093
H 3.132 2.834 -0.053
C -1.309 -1.625 -0.461
O 1.961 1.519 -2.564
C -2.378 -2.145 0.260
C 0.464 0.049 -0.802
H 3.761 1.199 -0.035
H -0.985 -2.102 -1.377
N 1.119 1.090 -0.458

Structure: CC(=O)/N=C/c1ccccc1

21
C6H9N3O3
H -0.244 0.675 -2.491
H 1.226 2.154 1.922
C 1.341 1.069 1.994
H 0.896 0.078 5.174
H -0.207 0.065 3.814
C -0.485 -0.262 -0.707
H 2.214 0.834 1.389
H -0.220 -0.765 -4.697
O -1.646 -2.159 -2.357
N 0.665 0.345 4.234
H -1.779 -1.603 -4.832
C 1.681 0.744 3.440
C -1.238 -0.823 -4.311
H -1.720 0.139 -4.482
H -0.918 -1.158 -0.272
N -0.615 -0.157 -2.060
O 2.821 0.906 3.835
C -1.209 -1.146 -2.844
N 0.122 0.650 -0.046
C 0.117 0.469 1.350
O -0.803 -0.053 1.947

Structure: CC(=O)N/C=N/C(=O)CC(N)=O

21
C6H9N3O3
C 0.808 -0.554 -2.539
N -0.486 0.492 -0.757
H 0.758 -0.453 3.953
H 1.744 0.969 3.629
C 0.739 0.635 3.884
C -0.682 0.862 0.467
O -1.192 1.766 3.012
H 0.883 -0.025 1.376
O 1.417 -0.758 -0.248
H -1.542 1.481 0.694
N 0.082 0.574 1.546
O -0.049 -2.332 -3.887
H -2.319 -1.413 -3.406
H 0.438 1.061 4.834
C -0.307 -1.358 -3.208
H 0.851 0.418 -3.034
H 1.735 -1.092 -2.698
H -1.719 -0.160 -2.343
N -1.558 -0.875 -3.034
C -0.229 1.066 2.822
C 0.630 -0.305 -1.064

Structure: CC(=O)N/C=N\C(=O)CC(N)=O